A distorted molecule, calculated positions (Å), relaxed positions (Å), forces (eV/Å, ±0.009) and work on the way back, half of force times distance (eV). Atoms in the order of the SMILES, hydrogens last

## C[C@@H](CC(F)(F)F)OC(=O)CCN

atom,x (Å),y (Å),z (Å),x0 (Å),y0 (Å),z0 (Å),Fx (eV/Å),Fy (eV/Å),Fz (eV/Å),work (eV)
C1,0.69,1.76,2.15,0.69,1.76,2.15,-0.04,0.00,0.01,0.00
C2,0.27,1.24,0.79,0.27,1.24,0.79,0.08,-0.06,-0.05,0.00
C3,1.27,1.48,-0.33,1.27,1.48,-0.33,-0.30,-0.10,0.37,0.00
C4,1.47,2.92,-0.69,1.47,2.92,-0.69,-2.28,-0.77,3.65,0.00
F5,2.12,3.03,-1.73,2.18,3.04,-1.82,3.13,0.46,-5.00,0.32
F6,0.31,3.56,-0.88,0.31,3.56,-0.88,-0.67,0.22,0.25,0.00
F7,2.13,3.61,0.26,2.13,3.61,0.26,0.06,0.25,0.73,0.00
O8,0.14,-0.20,0.95,0.14,-0.20,0.95,-0.05,-0.04,0.01,0.00
C9,-0.69,-0.82,0.08,-0.69,-0.82,0.08,0.04,0.00,0.03,0.00
O10,-1.30,-0.24,-0.78,-1.30,-0.24,-0.78,-0.01,0.00,-0.01,0.00
C11,-0.74,-2.30,0.35,-0.74,-2.30,0.35,-0.01,0.01,-0.01,0.00
C12,-1.63,-3.03,-0.63,-1.63,-3.03,-0.63,0.01,0.02,-0.01,0.00
N13,-1.07,-2.95,-1.97,-1.07,-2.95,-1.97,0.00,-0.02,-0.01,0.00
H14,-0.04,1.47,2.89,-0.04,1.47,2.89,0.02,0.00,-0.01,0.00
H15,1.66,1.36,2.43,1.66,1.36,2.43,0.01,0.00,0.00,0.00
H16,0.76,2.85,2.13,0.76,2.85,2.13,0.00,-0.01,0.00,0.00
H17,-0.70,1.63,0.50,-0.70,1.63,0.50,0.00,0.00,0.00,0.00
H18,0.92,0.98,-1.23,0.92,0.98,-1.23,0.00,0.02,0.01,0.00
H19,2.25,1.07,-0.06,2.25,1.07,-0.06,0.03,0.00,0.02,0.00
H20,0.28,-2.68,0.30,0.28,-2.68,0.30,0.00,0.00,0.00,0.00
H21,-1.08,-2.43,1.38,-1.08,-2.43,1.38,-0.01,0.00,0.00,0.00
H22,-2.65,-2.63,-0.55,-2.65,-2.63,-0.55,0.00,0.00,0.00,0.00
H23,-1.67,-4.08,-0.34,-1.67,-4.08,-0.34,0.00,-0.02,0.01,0.00
H24,-1.22,-2.02,-2.34,-1.22,-2.02,-2.34,0.00,0.01,0.00,0.00
H25,-1.56,-3.58,-2.59,-1.56,-3.58,-2.59,0.00,0.00,0.01,0.00

Sum of the work: 0.32 eV. Energy above the relaxed shape: 0.28 eV